Calculated bonds broken and formed (isolated molecules, 298.15 K, bond dissociation enthalpies in kJ/mol, from a machine-learned potential, ±2 kJ/mol)

[N-]=[N+]=NC(=O)CC(=O)O + F → [N-]=[N+]=NC(=O)CF + O=CO
Broken: C-C in [N-]=[N+]=NC(=O)CC(=O)O 354.7, F-H in F 570.3
Formed: C-F in [N-]=[N+]=NC(=O)CF 430.2, C-H in O=CO 411.6
ΔH = 925.0 - 841.8 = 83.2 kJ/mol